## Calculated geometry (isolated molecules, Å, at the energy minimum)

18
C5H9NO3
N 1.0310 0.8595 0.2327
C -2.7819 -0.6534 0.5550
H 1.4255 -1.7237 -0.5625
H -3.0887 1.3894 1.0673
C 2.3284 -1.1864 -0.2785
C 2.1447 0.3035 -0.5144
H 2.5351 -1.3909 0.7715
C -2.4619 0.8114 0.3887
H 3.1599 -1.5662 -0.8709
H 1.1283 1.0089 1.2211
H -2.6915 1.1016 -0.6376
O -0.5483 0.2903 -1.3135
O -1.1250 1.1049 0.7223
H 1.9497 0.4982 -1.5662
H 3.0387 0.8577 -0.2332
O -1.9901 -1.4765 0.9314
H -3.8241 -0.9238 0.3069
C -0.2300 0.6957 -0.2203
SMILES: CCNC(=O)OCC=O

19
C5H11ClN2
H 1.5806 -1.0533 -1.3199
H -1.7725 0.5127 -1.4451
H -0.9549 -1.0349 -1.1514
H 2.3751 0.4793 -1.7239
C -0.4688 -0.8724 2.8489
C -0.4326 0.1614 1.7736
C 0.3951 1.1599 -0.1586
C -0.9149 -0.0993 -1.7240
H 1.4135 -0.3582 -2.9453
H 1.3224 1.7260 -0.0661
H -0.2946 -0.4339 3.8280
C 1.4800 -0.1198 -1.8849
N 0.4334 0.1010 0.8533
H -0.4527 1.8339 0.0130
H -0.9961 -0.3404 -2.7825
H -1.1851 0.9563 1.8297
N 0.3089 0.6507 -1.5007
Cl -2.0937 -1.6168 2.9092
H 0.2567 -1.6520 2.6468
SMILES: CN(C)C/N=C/CCl

19
C5H11ClN2
C 2.1756 0.0807 -0.8191
H -2.5708 0.3148 -1.4409
H 0.8882 1.6481 1.8337
H 2.2367 -0.9702 -1.1007
C 0.1533 -0.3937 0.3709
H 3.1881 0.4590 -0.6897
H -0.2979 -0.3369 1.3665
H 1.6940 0.6338 -1.6342
H 0.2739 -1.4497 0.1105
H 0.8581 2.2276 0.1552
N 1.4595 0.2032 0.4400
C 1.3929 1.5903 0.8696
C -1.9163 -0.1610 -0.7146
C -2.5187 -1.2780 0.0993
H -2.4590 -1.0605 1.1637
H -2.0059 -2.2193 -0.0881
H 2.4046 1.9736 0.9901
N -0.7227 0.2519 -0.6095
Cl -4.2334 -1.5135 -0.3029
SMILES: CN(C)C/N=C\CCl

16
C5H8O3
C -1.2905 -1.9472 1.6467
H -0.2988 -2.1763 1.2271
C 0.7060 1.1941 -0.4755
C -1.1464 0.3046 0.6529
H 1.0917 1.8122 0.3382
H -2.7675 -0.3445 1.7975
O 1.3474 -0.0531 -2.4421
H 2.5041 0.0726 -0.7240
O -1.8958 -2.7777 2.2943
H 2.3908 1.5197 -1.7334
C -1.8068 -0.6075 1.3816
H 0.8438 -0.7952 -2.1002
H -1.5492 1.2979 0.4859
O 0.0386 0.0508 0.0650
H 0.0034 1.7724 -1.0787
C 1.8290 0.6772 -1.3351
SMILES: O=C/C=C\OCCO

22
C7H12O2S
H -0.8872 -0.1585 -1.2391
H -0.1666 -2.0193 1.1507
C -0.4526 -2.8510 -0.8804
C 0.6412 0.6217 1.8020
H 1.6941 0.9067 1.7844
C -0.5678 -1.7758 0.1790
H 1.9909 1.8930 -1.4776
H -2.5153 -2.0439 -0.8524
H -0.2866 -2.5203 -1.8945
H 0.1208 1.3287 2.4454
C 0.0463 0.6421 0.4276
C 1.6306 2.6092 -0.7452
C -0.4752 -0.3806 -0.2599
H 1.6107 3.6125 -1.1650
H 2.2343 2.5964 0.1578
S -0.0484 2.2291 -0.3384
C -1.7802 -2.5677 -0.2605
O -0.4681 3.1699 0.6616
H -2.1797 -3.2817 0.4422
O -0.7719 2.1198 -1.5726
H 0.5723 -0.3704 2.2393
H 0.0584 -3.7599 -0.6044
SMILES: C/C(=C\C1CC1)S(C)(=O)=O

20
C9H9FO
C -0.9702 -1.5467 2.7504
H -0.7958 2.2644 -2.7337
H 2.4006 -0.5536 -3.4400
H 0.6043 -0.9647 0.5182
C -0.1795 -0.2375 0.6895
H 1.0378 -0.7577 3.0663
H -1.2852 1.3572 -0.1267
H -1.6641 0.4375 2.1192
C -0.0045 -0.5395 3.2451
H 1.0254 1.4816 -4.6328
O 1.1586 -0.1907 -1.8269
F -0.4549 -2.6689 2.1661
H -0.2265 -0.0030 4.1542
C -0.0584 1.4852 -2.6564
C -0.4987 0.6288 -0.2815
C 1.5954 0.0643 -3.0893
C 0.8897 1.0778 -3.6458
C -0.8432 -0.2564 1.9999
H -1.8761 -1.7628 3.2956
C 0.1451 0.6848 -1.5715
SMILES: F[C@H]1C[C@H]1/C=C/c1ccco1